Conformers, computed (isolated molecules, atoms numbered as in the SMILES, hydrogens last, ±0.1 kcal/mol)

CO/C=C/C(=O)OCCF

conformer: shape | ΔE (kcal/mol)
1: C1-O2-C3-C4 0°; C3-C4-C5-O6 1°; C4-C5-O7-C8 180°; C5-O7-C8-C9 -81°; O7-C8-C9-F10 -67° | 0.00
2: C1-O2-C3-C4 0°; C3-C4-C5-O6 1°; C4-C5-O7-C8 -179°; C5-O7-C8-C9 -179°; O7-C8-C9-F10 -69° | 0.34
3: C1-O2-C3-C4 0°; C3-C4-C5-O6 -179°; C4-C5-O7-C8 -179°; C5-O7-C8-C9 180°; O7-C8-C9-F10 -69° | 0.83
4: C1-O2-C3-C4 1°; C3-C4-C5-O6 -178°; C4-C5-O7-C8 -178°; C5-O7-C8-C9 -82°; O7-C8-C9-F10 -172° | 1.56

19
CO/C=C/C(=O)OCCF conformer 1, 0.00 kcal/mol
C 3.32 -1.74 -0.03
O 2.17 -2.55 -0.15
C 0.99 -1.93 -0.02
C 0.78 -0.62 0.19
C -0.60 -0.16 0.29
O -1.60 -0.84 0.21
O -0.64 1.18 0.50
C -1.95 1.74 0.61
C -2.58 1.96 -0.73
F -1.90 2.96 -1.42
H 4.17 -2.40 -0.15
H 3.36 -1.26 0.95
H 3.33 -0.97 -0.81
H 0.16 -2.61 -0.12
H 1.57 0.11 0.30
H -1.81 2.69 1.12
H -2.59 1.08 1.20
H -2.56 1.06 -1.34
H -3.62 2.29 -0.60

19
CO/C=C/C(=O)OCCF conformer 2, 0.34 kcal/mol
C -2.87 -2.38 0.42
O -2.13 -2.65 -0.76
C -1.09 -1.84 -0.99
C -0.66 -0.83 -0.23
C 0.52 -0.08 -0.69
O 1.15 -0.27 -1.70
O 0.83 0.90 0.19
C 1.95 1.69 -0.18
C 2.17 2.71 0.91
F 1.14 3.64 0.91
H -3.67 -3.11 0.44
H -2.24 -2.50 1.30
H -3.29 -1.38 0.39
H -0.58 -2.10 -1.91
H -1.12 -0.53 0.69
H 1.76 2.18 -1.13
H 2.83 1.06 -0.28
H 3.10 3.24 0.73
H 2.19 2.24 1.89

19
CO/C=C/C(=O)OCCF conformer 3, 0.83 kcal/mol
C 0.78 -2.01 3.12
O -0.40 -1.71 2.38
C -0.24 -0.94 1.30
C 0.91 -0.41 0.84
C 0.95 0.43 -0.35
O 1.96 0.91 -0.81
O -0.27 0.63 -0.91
C -0.26 1.42 -2.09
C -1.67 1.53 -2.58
F -2.11 0.31 -3.05
H 0.47 -2.63 3.95
H 1.50 -2.55 2.49
H 1.24 -1.09 3.49
H -1.18 -0.77 0.80
H 1.86 -0.57 1.32
H 0.14 2.41 -1.87
H 0.38 0.96 -2.85
H -2.34 1.85 -1.78
H -1.72 2.25 -3.40

19
CO/C=C/C(=O)OCCF conformer 4, 1.56 kcal/mol
C -2.67 2.25 1.46
O -1.94 1.19 2.07
C -0.97 0.64 1.33
C -0.61 0.99 0.09
C 0.48 0.31 -0.61
O 0.87 0.61 -1.72
O 1.02 -0.71 0.10
C 2.13 -1.38 -0.52
C 1.62 -2.41 -1.50
F 2.70 -3.15 -1.94
H -3.40 2.57 2.20
H -3.17 1.91 0.56
H -2.00 3.08 1.21
H -0.48 -0.16 1.86
H -1.07 1.79 -0.47
H 2.67 -1.86 0.29
H 2.77 -0.66 -1.02
H 0.92 -3.09 -1.02
H 1.15 -1.94 -2.36

CO/C=C/C(=O)OCO

1: C1-O2-C3-C4 -1°; C3-C4-C5-O6 -1°; C4-C5-O7-C8 -178°; C5-O7-C8-O9 -68°; O7-C8-O9-H17 72°; hydrogen bond O9-H···O6 2.19 Å | 0.00
2: C1-O2-C3-C4 0°; C3-C4-C5-O6 178°; C4-C5-O7-C8 -179°; C5-O7-C8-O9 -68°; O7-C8-O9-H17 73°; hydrogen bond O9-H···O6 2.19 Å | 0.45
3: C1-O2-C3-C4 177°; C3-C4-C5-O6 -2°; C4-C5-O7-C8 179°; C5-O7-C8-O9 67°; O7-C8-O9-H17 -72°; hydrogen bond O9-H···O6 2.17 Å | 2.06
4: C1-O2-C3-C4 177°; C3-C4-C5-O6 179°; C4-C5-O7-C8 -178°; C5-O7-C8-O9 -69°; O7-C8-O9-H17 73°; hydrogen bond O9-H···O6 2.19 Å | 2.62
5: C1-O2-C3-C4 0°; C3-C4-C5-O6 -1°; C4-C5-O7-C8 -180°; C5-O7-C8-O9 -179°; O7-C8-O9-H17 -69° | 3.95

17
CO/C=C/C(=O)OCO conformer 1, 0.00 kcal/mol
C -1.27 1.36 2.77
O -0.87 2.19 1.69
C -0.35 1.57 0.63
C -0.15 0.26 0.47
C 0.44 -0.19 -0.79
O 0.75 0.51 -1.73
O 0.59 -1.53 -0.81
C 1.20 -2.02 -2.01
O 0.38 -1.88 -3.12
H -1.67 2.02 3.53
H -0.42 0.80 3.16
H -2.04 0.66 2.44
H -0.08 2.27 -0.15
H -0.39 -0.49 1.21
H 2.15 -1.51 -2.14
H 1.34 -3.08 -1.84
H 0.37 -0.94 -3.32

17
CO/C=C/C(=O)OCO conformer 2, 0.45 kcal/mol
C 2.65 -0.37 -2.01
O 2.52 0.45 -0.86
C 1.36 0.38 -0.21
C 0.29 -0.37 -0.53
C -0.93 -0.34 0.26
O -1.92 -0.99 -0.02
O -0.88 0.48 1.33
C -2.08 0.47 2.11
O -3.15 1.05 1.44
H 3.64 -0.18 -2.40
H 1.90 -0.10 -2.76
H 2.55 -1.42 -1.75
H 1.34 1.03 0.65
H 0.27 -1.03 -1.39
H -2.29 -0.56 2.40
H -1.85 1.09 2.97
H -3.41 0.42 0.76

17
CO/C=C/C(=O)OCO conformer 3, 2.06 kcal/mol
C -2.36 0.52 -2.80
O -1.13 0.98 -2.23
C -0.81 0.38 -1.08
C 0.34 0.65 -0.44
C 0.61 -0.05 0.82
O -0.14 -0.83 1.37
O 1.81 0.27 1.31
C 2.11 -0.36 2.56
O 2.26 -1.73 2.44
H -2.52 1.11 -3.70
H -3.19 0.69 -2.11
H -2.30 -0.53 -3.05
H -1.52 -0.33 -0.67
H 1.07 1.34 -0.83
H 1.32 -0.09 3.26
H 3.07 0.06 2.86
H 1.38 -2.08 2.28

17
CO/C=C/C(=O)OCO conformer 4, 2.62 kcal/mol
C -0.06 3.24 -1.27
O 0.93 2.31 -0.83
C 0.44 1.15 -0.37
C 1.25 0.16 0.02
C 0.72 -1.11 0.52
O 1.42 -2.04 0.87
O -0.63 -1.16 0.57
C -1.13 -2.39 1.11
O -0.90 -3.47 0.28
H 0.46 4.15 -1.52
H -0.57 2.85 -2.15
H -0.79 3.43 -0.48
H -0.64 1.06 -0.33
H 2.32 0.25 -0.03
H -0.68 -2.52 2.10
H -2.20 -2.24 1.18
H 0.05 -3.65 0.34

CO/C=C/C(=O)OCc1ccc(Cl)cc1

1: C1-O2-C3-C4 0°; C3-C4-C5-O6 -2°; C4-C5-O7-C8 -178°; C5-O7-C8-C9 85°; O7-C8-C9-C10 -96° | 0.00
2: C1-O2-C3-C4 0°; C3-C4-C5-O6 -177°; C4-C5-O7-C8 -177°; C5-O7-C8-C9 86°; O7-C8-C9-C10 87° | 0.56
3: C1-O2-C3-C4 -1°; C3-C4-C5-O6 -179°; C4-C5-O7-C8 -176°; C5-O7-C8-C9 82°; O7-C8-C9-C10 78° | 0.58
4: C1-O2-C3-C4 0°; C3-C4-C5-O6 0°; C4-C5-O7-C8 180°; C5-O7-C8-C9 -179°; O7-C8-C9-C10 -96° | 0.80